Conformers (computed, gas phase, atoms numbered as in the SMILES, hydrogens last, ±0.1 kcal/mol)

**CS[SiH2]CN(C)C**

conformer	shape	ΔE (kcal/mol)
1	C1-S2-Si3-C4 -71°; S2-Si3-C4-N5 61°; Si3-C4-N5-C6 75°	0.00
2	C1-S2-Si3-C4 65°; S2-Si3-C4-N5 -176°; Si3-C4-N5-C6 165°	0.90
3	C1-S2-Si3-C4 -69°; S2-Si3-C4-N5 173°; Si3-C4-N5-C6 158°	0.91
4	C1-S2-Si3-C4 64°; S2-Si3-C4-N5 80°; Si3-C4-N5-C6 168°	1.21
5	C1-S2-Si3-C4 176°; S2-Si3-C4-N5 178°; Si3-C4-N5-C6 -78°	1.22

**N#CCc1cccc(CN)c1**

conformer	shape	ΔE (kcal/mol)
1	C2-C3-C4-C5 -77°; C7-C8-C9-N10 148°; C8-C9-N10-H19 -67°	0.00
2	C2-C3-C4-C5 -76°; C7-C8-C9-N10 -144°; C8-C9-N10-H19 -173°	0.06
3	C2-C3-C4-C5 93°; C7-C8-C9-N10 -88°; C8-C9-N10-H19 -58°	0.38
4	C2-C3-C4-C5 -90°; C7-C8-C9-N10 -88°; C8-C9-N10-H19 -58°	0.56

**C#Cc1cc(CN)ccc1C(C)=O**

conformer	shape	ΔE (kcal/mol)
1	C4-C5-C6-N7 -138°; C5-C6-N7-H18 68°; C9-C10-C11-C12 161°	0.00
2	C4-C5-C6-N7 -32°; C5-C6-N7-H18 -69°; C9-C10-C11-C12 -168°	0.08
3	C4-C5-C6-N7 -92°; C5-C6-N7-H18 -59°; C9-C10-C11-C12 156°	0.21
4	C4-C5-C6-N7 -99°; C5-C6-N7-H18 57°; C9-C10-C11-C12 157°	0.22
5	C4-C5-C6-N7 -87°; C5-C6-N7-H18 59°; C9-C10-C11-C12 -160°	0.23

**CONC(=S)NS**

conformer	shape	ΔE (kcal/mol)
1	C1-O2-N3-C4 122°; O2-N3-C4-S5 162°; N3-C4-N6-S7 -175°; C4-N6-S7-H13 -66°	0.00
2	C1-O2-N3-C4 -100°; O2-N3-C4-S5 21°; N3-C4-N6-S7 6°; C4-N6-S7-H13 -85°	1.39
3	C1-O2-N3-C4 97°; O2-N3-C4-S5 -19°; N3-C4-N6-S7 -11°; C4-N6-S7-H13 -86°	1.74
4	C1-O2-N3-C4 -139°; O2-N3-C4-S5 -143°; N3-C4-N6-S7 28°; C4-N6-S7-H13 -100°	2.64